Tautomeric equilibria, computed (isolated molecules, 298.15 K, ±0.5 kcal/mol)

tautomer A	tautomer B	ΔH (A to B) (kcal/mol)	ΔG (A to B) (kcal/mol)
CC(C)(C)C1=CCC(=S)O1	CC(C)(C)c1ccc(S)o1	-3.3	-3.7
CC(C)=C1C=CC(C(=O)O)O1	CC(C)c1ccc(C(=O)O)o1	-15.1	-14.8
CC(C)=C1C=CC(C=O)O1	CC(C)c1ccc(C=O)o1	-16.6	-15.8
CC(C)=c1ccc(=CO)o1	CC(C)c1ccc(C=O)o1	-15.4	-15.2